## Calculated deprotonation enthalpies (isolated molecules, 298.15 K, ±2 kJ/mol)

### COC(=O)C=CCOC(C)=O

{"ion_formed": "[CH2-]C(=O)OCC=CC(=O)OC", "atom": "C", "deprotonation_enthalpy_kj_per_mol": 1537}

### CNC(=O)CC1CO1

{"ion_formed": "C[N-]C(=O)CC1CO1", "atom": "N", "deprotonation_enthalpy_kj_per_mol": 1495}

### C=Cc1c(C)cccc1O

{"ion_formed": "C=Cc1c(C)cccc1[O-]", "atom": "O", "deprotonation_enthalpy_kj_per_mol": 1450}